Bond lengths and angles of C#CC[C@@H]1CC[C@@H](S)C1 (calculated, gas phase, atoms numbered as in the SMILES, hydrogens last)

bond,length (Å)
C1#C2,1.206
C2-C3,1.463
C3-C4,1.532
C4-C5,1.548
C5-C6,1.538
C6-C7,1.530
C7-S8,1.825
C7-C9,1.524
C9-C4,1.535

angle,value (degrees)
C1-C2-C3,178.2
C2-C3-C4,112.8
C3-C4-C5,113.8
C3-C4-C9,113.1
C5-C4-C9,105.3
C4-C5-C6,106.1
C5-C6-C7,104.8
C6-C7-S8,107.7
C6-C7-C9,102.3
S8-C7-C9,112.6
C7-C9-C4,104.8